## Computed enthalpies of isomers (gas phase, 298.15 K)

### C10H16O (±0.9 kJ/mol)

| isomer | relative enthalpy (kJ/mol) |
| --- | --- |
| C#C[C@@H]1CC[C@@H](COC)CC1 | 0.0 |
| C#C[C@@H]1CC[C@H](COC)CC1 | 0.7 |

### C9H14N2 (±2 kJ/mol)

| isomer | relative enthalpy (kJ/mol) |
| --- | --- |
| CC(C)c1cccc(CN)n1 | 0.0 |
| CC(C)(C)Cc1cnccn1 | 16.6 |
| CCC[C@H](N)c1ccncc1 | 19.2 |
| CN(C)c1ccccc1CN | 66.4 |
| CC(C)c1cc(C2CC2)[nH]n1 | 120.4 |

### C5H10N2 (±1.4 kJ/mol)

| isomer | relative enthalpy (kJ/mol) |
| --- | --- |
| CC(C)(N)CC#N | 0.0 |
| C[C@H](CN)CC#N | 19.1 |
| C=C(C)CC(=N)N | 36.4 |
| CCCNCC#N | 58.8 |
| CC(C)CN=C=N | 61.4 |
| N=C(N)CC1CC1 | 78.9 |
| C=C(C)[C@H]1N[C@H]1N | 151.0 |
| C#CC(CN)CN | 190.2 |
| N[C@H]1N[C@@H]1C1CC1 | 192.4 |
| N/N=C/C1CCC1 | 192.8 |
| CN(C)C1=C[C@H]1N | 276.1 |
| CN(C)[C@H]1C=C1N | 278.6 |

### C14H22N2O2 (±1.2 kJ/mol)

| isomer | relative enthalpy (kJ/mol) |
| --- | --- |
| CCOc1cccc2c1C[C@H](N(C)C)[C@H](NO)C2 | 0.0 |
| CCOc1cccc2c1C[C@H](N(C)C)[C@@H](NO)C2 | 0.0 |

### C10H13N3O2 (±1 kJ/mol)

| isomer | relative enthalpy (kJ/mol) |
| --- | --- |
| CO/C(CC(N)=O)=N/Cc1ccncc1 | 0.0 |
| CO/C(CC(N)=O)=N\Cc1ccncc1 | 12.3 |

### C5H8N2 (±0.7 kJ/mol)

| isomer | relative enthalpy (kJ/mol) |
| --- | --- |
| C/C=N/CCC#N | 0.0 |
| C/C=N\CCC#N | 14.5 |

### C17H28FNO2 (±1.3 kJ/mol)

| isomer | relative enthalpy (kJ/mol) |
| --- | --- |
| CO[C@]1(F)CC[C@H]1C(=O)NC1CC[C@H]2CCCC[C@@H]2CC1 | 0.0 |
| CO[C@]1(F)CC[C@@H]1C(=O)NC1CC[C@@H]2CCCC[C@H]2CC1 | 1.0 |
| CO[C@]1(F)CC[C@H]1C(=O)N[C@@H]1CC[C@@H]2CCCC[C@@H]2CC1 | 4.4 |
| CO[C@]1(F)CC[C@H]1C(=O)N[C@H]1CC[C@@H]2CCCC[C@@H]2CC1 | 7.3 |

### C10H13NO (±0.9 kJ/mol)

| isomer | relative enthalpy (kJ/mol) |
| --- | --- |
| NC/C=C(/c1ccco1)C1CC1 | 0.0 |
| NC/C=C(\c1ccco1)C1CC1 | 0.3 |